# Geometry and vibrations (calculated, gas phase, Å, at the energy minimum)

## Cl[SiH2]Cc1cccs1, C5H7ClSSi

15
C5H7ClSSi
H 1.5104 1.2371 0.9509
C 0.0150 -1.0911 0.9402
H 1.7519 1.2721 -0.7884
C -0.4593 -2.4706 -0.8598
C 1.0121 1.0893 -0.0081
H -0.7776 -3.3046 -1.4609
Cl 0.3732 4.2294 -0.0307
H -0.8944 -3.0991 1.1557
C 0.4599 -0.2998 -0.0846
H -1.0509 2.1881 -1.4633
S 0.2201 -1.0833 -1.5999
C -0.5071 -2.3376 0.4971
H 0.0679 -0.7908 1.9764
Si -0.3810 2.3245 -0.1616
H -1.3401 2.1364 0.9369

Harmonic vibrations (cm^-1): 16, 48, 72, 164, 253, 291, 485, 495, 549, 565, 596, 671, 693, 704, 743, 761, 836, 852, 870, 873, 914, 972, 1051, 1086, 1108, 1180, 1218, 1282, 1393, 1447, 1481, 1573, 2276, 2285, 3052, 3107, 3206, 3226, 3258
Zero-point energy: 273 kJ/mol
Entropy at 298.15 K (vibrations below 60 cm^-1 counted as 60): 400.4 J/(mol K)
Rotational constants (GHz): 3.848, 0.517, 0.486

## COC(=O)OCc1ccc(N)cc1, C9H11NO3

24
C9H11NO3
C 0.3319 -1.5422 -1.7755
H 1.1662 -3.9764 -1.9815
C 1.5392 -2.0884 -1.3360
C 0.8151 0.5360 -0.6349
H 3.3264 -1.7153 -0.2036
H -0.3270 -2.1351 -2.3966
O -1.7436 1.6846 2.4725
H -3.2391 1.3886 3.7829
C 0.4327 1.9280 -0.2440
O -2.1469 1.4349 0.2676
H -0.9706 0.1579 -1.7534
H 2.6879 0.5802 0.4116
H -3.3698 0.4061 2.2977
C 2.3830 -1.3071 -0.5426
H 2.5765 -3.8191 -1.1133
N 1.9277 -3.3670 -1.7352
H -0.2952 2.3468 -0.9342
O -0.1132 1.9835 1.0965
C -0.0242 -0.2481 -1.4240
C -3.1220 1.3822 2.7058
C -1.4035 1.6745 1.1845
H -3.7577 2.1347 2.2469
H 1.3046 2.5738 -0.1896
C 2.0215 -0.0130 -0.2016

Harmonic vibrations (cm^-1): 27, 44, 74, 108, 142, 168, 201, 245, 291, 300, 355, 383, 408, 417, 488, 514, 606, 611, 652, 698, 738, 785, 811, 830, 850, 862, 920, 958, 976, 990, 1015, 1035, 1099, 1145, 1148, 1191, 1199, 1230, 1252, 1293, 1307, 1324, 1352, 1362, 1413, 1476, 1485, 1498, 1499, 1511, 1563, 1635, 1657, 1675, 1795, 3066, 3090, 3149, 3150, 3168, 3174, 3181, 3185, 3200, 3570, 3674
Zero-point energy: 510 kJ/mol
Entropy at 298.15 K (vibrations below 60 cm^-1 counted as 60): 462.6 J/(mol K)
Rotational constants (GHz): 1.777, 0.385, 0.364

## CC(=O)O[C@H]1CC[C@@H](C(C)=O)CC1, C10H16O3

29
C10H16O3
O -2.7415 1.5905 1.5225
C 0.5691 -0.7921 1.2597
H 2.7056 -0.9713 1.0742
H 0.5337 -1.0734 2.3123
C 2.0058 0.2904 -0.5257
O -1.7791 -0.4288 1.2653
H 2.2912 -1.3266 -3.5925
H -1.2889 1.3823 -0.6628
C -2.8166 0.3876 1.5206
H 0.3913 -1.6929 0.6717
H -0.4297 1.0868 1.6157
C -0.4917 0.6625 -0.4831
H 1.0157 2.1579 -0.1685
O 2.1336 -2.0093 -1.1853
H -3.8719 -1.1500 2.5572
C -4.0630 -0.4007 1.7931
C -0.5231 0.2139 0.9667
C 0.8670 1.2797 -0.8014
H 0.9133 -0.2681 -3.2526
H 0.8935 1.6322 -1.8320
H -0.6744 -0.2103 -1.1177
C 2.0315 -0.8523 -1.5319
H -4.8520 0.2721 2.1089
H 2.9551 0.8166 -0.6809
C 1.9505 -0.4873 -2.9945
H 2.5373 0.4027 -3.2177
H 2.1605 0.6243 1.5794
C 1.9405 -0.2140 0.9133
H -4.3633 -0.9222 0.8861

Harmonic vibrations (cm^-1): 42, 51, 58, 71, 98, 132, 167, 178, 248, 288, 309, 348, 365, 395, 449, 460, 484, 548, 558, 611, 661, 676, 768, 803, 834, 905, 912, 938, 957, 977, 991, 1005, 1031, 1057, 1072, 1089, 1098, 1122, 1139, 1167, 1210, 1224, 1250, 1287, 1298, 1325, 1338, 1349, 1370, 1378, 1391, 1400, 1405, 1408, 1424, 1472, 1481, 1484, 1487, 1488, 1495, 1506, 1514, 1764, 1792, 3008, 3025, 3036, 3042, 3044, 3057, 3062, 3066, 3095, 3104, 3107, 3112, 3115, 3142, 3161, 3181
Zero-point energy: 658 kJ/mol
Entropy at 298.15 K (vibrations below 60 cm^-1 counted as 60): 487.3 J/(mol K)
Rotational constants (GHz): 1.690, 0.404, 0.393

## O/N=C(\Cc1cccs1)C1CCC1, C10H13NOS

26
C10H13NOS
H -0.0409 -3.3600 -2.8196
C -0.1683 -0.8993 -0.9425
H 1.7669 2.6747 -2.1154
H 1.4230 -0.4815 1.1346
H -1.3564 -3.1818 -1.6449
H 1.5332 -2.2439 -1.2388
C 1.2341 0.4969 0.6908
C -1.3254 1.6460 3.2265
H 0.4584 -2.8550 0.0397
H -1.9580 1.4331 4.0742
N 0.8988 1.0863 -1.6796
S -0.1711 2.8625 1.2980
H 2.1762 1.0386 0.6399
O 1.6996 2.1823 -1.2952
C 0.6898 0.2937 -0.7001
H -1.6604 -0.8987 -2.6367
H -1.0042 -0.8737 -0.2379
H -0.3317 -0.3195 2.9590
C 0.2503 1.2148 1.5670
C -1.2761 2.8606 2.6070
H -1.8278 3.7529 2.8498
C -0.4485 0.7012 2.6246
C -0.6624 -1.2305 -2.3631
H 0.0498 -0.8738 -3.1038
C -0.4493 -2.7251 -2.0378
C 0.5003 -2.3007 -0.8955

Harmonic vibrations (cm^-1): 26, 35, 46, 85, 125, 155, 209, 220, 280, 346, 376, 411, 440, 500, 504, 559, 578, 648, 678, 709, 738, 766, 771, 792, 841, 869, 887, 912, 918, 940, 946, 963, 975, 1037, 1057, 1064, 1097, 1132, 1148, 1204, 1207, 1237, 1249, 1260, 1262, 1277, 1285, 1287, 1323, 1372, 1396, 1432, 1480, 1483, 1485, 1492, 1519, 1576, 1707, 3038, 3058, 3059, 3069, 3082, 3116, 3121, 3129, 3145, 3203, 3223, 3252, 3849
Zero-point energy: 560 kJ/mol
Entropy at 298.15 K (vibrations below 60 cm^-1 counted as 60): 469.1 J/(mol K)
Rotational constants (GHz): 1.218, 0.441, 0.366

## C#Cc1nc(C)c(C(=O)OC)c(C=C)c1[C@@H](C)[C@@H]1CCCC[C@@H]1Cl, C20H24ClNO2

48
C20H24ClNO2
H 0.9636 4.8624 -0.6377
H -1.0741 -5.4974 2.6269
H 1.7815 0.3358 -0.3660
C 0.9401 0.6851 -0.9652
C -0.1669 -0.3363 -0.7883
H -4.2178 -2.7608 -0.8632
H 1.6891 -0.3143 -2.7307
O -0.7132 -4.8662 0.1707
C -0.2000 2.1128 0.8397
C 0.6110 2.1008 -0.4530
H 3.1116 -3.1378 0.4374
C -0.4982 3.5255 1.3145
C -3.3063 -3.2232 -0.4982
H 2.4201 2.9720 -1.2437
C -1.4536 -0.1775 -1.3198
H 0.4885 5.3915 1.7268
C 0.7600 4.3734 1.4462
H -2.5432 2.8273 -3.1972
O -0.5512 -3.5835 2.0083
H 2.5325 2.4730 0.4361
H -0.0348 2.5930 -1.1859
H 0.5998 1.0291 -3.0856
C -0.9297 -2.4906 -0.0245
C 1.3994 0.6915 -2.4276
Cl 0.6718 1.2126 2.1502
H 2.4709 4.9434 0.2573
C 1.8764 2.9462 -0.2999
H -1.0459 3.4841 2.2556
H 0.6628 -5.2120 2.4218
N -2.4355 -1.0919 -1.2214
C 1.4370 -1.8654 0.4062
H 1.7526 -3.6240 -0.7207
H 1.3807 3.9731 2.2504
C -2.2167 1.9752 -2.6539
C -1.8429 1.0055 -2.0403
C 1.5505 4.3694 0.1437
C -0.2743 -4.7734 2.7563
H -1.1642 3.9717 0.5687
H 2.2601 1.3425 -2.5686
H 1.8450 -1.1817 1.1397
C 2.1355 -2.9351 0.0208
H -3.0827 -4.1064 -1.0952
H -1.1251 1.5558 0.7141
C -2.1852 -2.2316 -0.5875
H -3.4564 -3.5555 0.5293
C -0.7135 -3.7807 0.6951
C 0.0940 -1.5519 -0.1316
H -0.2033 -4.4555 3.7896

Harmonic vibrations (cm^-1): 26, 29, 41, 49, 68, 84, 94, 106, 110, 112, 135, 140, 150, 154, 167, 193, 197, 212, 227, 245, 250, 269, 289, 298, 314, 324, 348, 358, 382, 403, 443, 460, 484, 514, 528, 535, 567, 572, 588, 605, 638, 655, 667, 680, 701, 729, 763, 792, 806, 824, 850, 856, 879, 915, 933, 933, 950, 956, 986, 998, 1026, 1033, 1036, 1057, 1062, 1070, 1083, 1097, 1106, 1110, 1120, 1152, 1170, 1183, 1204, 1216, 1224, 1240, 1249, 1270, 1302, 1310, 1312, 1316, 1332, 1342, 1346, 1366, 1373, 1380, 1391, 1395, 1405, 1408, 1413, 1434, 1446, 1463, 1479, 1481, 1489, 1490, 1494, 1494, 1496, 1505, 1506, 1508, 1510, 1594, 1600, 1676, 1783, 2164, 3017, 3021, 3032, 3042, 3043, 3046, 3047, 3063, 3074, 3077, 3089, 3092, 3094, 3109, 3114, 3118, 3130, 3145, 3146, 3160, 3174, 3182, 3241, 3458
Zero-point energy: 1047 kJ/mol
Entropy at 298.15 K (vibrations below 60 cm^-1 counted as 60): 695.1 J/(mol K)
Rotational constants (GHz): 0.372, 0.155, 0.136

## C#Cc1nc(C)c(C(=O)OC)c(C=C)c1[C@@H](C)[C@@H]1CCCC[C@H]1Cl, C20H24ClNO2

48
C20H24ClNO2
O -1.1256 -2.7884 2.4766
H -3.4736 1.7734 -0.6671
C 0.6137 -1.2412 0.4995
N 2.1593 0.2169 2.3296
H 1.7056 -1.1584 -2.3243
H -2.2581 2.8815 -0.0523
H -2.8401 -3.6846 3.0392
C 1.8652 -1.4000 4.0986
H -3.2717 3.8177 -2.1098
O 0.7945 -3.9497 2.5761
H -1.7250 0.4061 -1.7453
C -1.4402 1.1159 -0.9614
H -1.1830 4.1161 -3.4545
C 1.0161 -0.3272 -2.4612
H -1.3843 -4.3155 3.8622
H -2.8713 2.3558 -2.9933
H -1.4042 0.5641 -0.0206
C 1.6123 -0.9375 2.6943
H 0.8958 -3.8774 -0.1684
H 1.9962 1.1912 -1.3852
C 0.8250 -1.6805 1.8090
H 2.3843 -0.6160 4.6404
Cl 1.4608 3.2029 -2.9912
H 1.3211 0.2121 -3.3577
C 0.1953 -2.9384 2.3115
C 1.1912 -0.0209 0.1044
H 0.1941 2.4059 -0.4738
C -0.1972 -2.0843 -0.4079
C -1.8020 -3.9711 2.9201
C 1.0725 0.6251 -1.2654
C -0.0505 1.6868 -1.2635
H 2.4704 -2.3056 4.1003
H 3.5217 3.9048 0.2474
H -0.5726 -3.9544 -1.2909
C 3.0758 2.9727 0.4923
H 0.0284 -0.7453 -2.6416
H -1.7016 -4.7578 2.1760
C 1.9480 0.6539 1.0789
C -2.5445 3.0083 -2.1782
H -1.0351 -1.6130 -0.9028
C -0.1311 2.4716 -2.5702
C -2.4979 2.2109 -0.8822
H -0.3572 1.7984 -3.3977
H -0.8667 4.2905 -1.7336
C -1.1690 3.5794 -2.5064
H 0.9304 -1.6323 4.6100
C 0.0552 -3.3757 -0.6285
C 2.5695 1.9130 0.7687

Harmonic vibrations (cm^-1): 30, 38, 47, 50, 58, 94, 95, 104, 105, 127, 136, 141, 157, 159, 165, 174, 205, 229, 240, 262, 276, 301, 304, 320, 323, 339, 345, 352, 360, 385, 390, 443, 460, 499, 515, 533, 560, 581, 585, 610, 647, 657, 666, 685, 714, 755, 760, 796, 810, 828, 848, 867, 881, 906, 934, 947, 957, 960, 987, 1002, 1022, 1031, 1035, 1050, 1063, 1075, 1082, 1094, 1103, 1114, 1133, 1150, 1172, 1183, 1195, 1224, 1234, 1247, 1251, 1273, 1303, 1306, 1316, 1322, 1330, 1333, 1350, 1373, 1377, 1386, 1391, 1392, 1402, 1407, 1418, 1432, 1445, 1462, 1478, 1491, 1491, 1493, 1494, 1496, 1498, 1504, 1506, 1509, 1517, 1589, 1594, 1676, 1784, 2166, 3009, 3020, 3022, 3028, 3039, 3045, 3048, 3064, 3073, 3074, 3078, 3081, 3086, 3100, 3112, 3119, 3133, 3146, 3148, 3160, 3181, 3188, 3242, 3460
Zero-point energy: 1047 kJ/mol
Entropy at 298.15 K (vibrations below 60 cm^-1 counted as 60): 692.8 J/(mol K)
Rotational constants (GHz): 0.378, 0.141, 0.123